Conformers, calculated (gas phase, atoms numbered as in the SMILES, hydrogens last, from a machine-learned potential, ±0.4 kJ/mol):

CC/C=C/c1ncsn1

{"conformer": "1", "shape": "C1-C2-C3-C4 0°; C3-C4-C5-N6 0°", "relative_energy_kj_per_mol": 0.00}
{"conformer": "2", "shape": "C1-C2-C3-C4 -118°; C3-C4-C5-N6 1°", "relative_energy_kj_per_mol": 0.14}
{"conformer": "3", "shape": "C1-C2-C3-C4 0°; C3-C4-C5-N6 180°", "relative_energy_kj_per_mol": 3.74}
{"conformer": "4", "shape": "C1-C2-C3-C4 -118°; C3-C4-C5-N6 -180°", "relative_energy_kj_per_mol": 3.85}

COC(=O)c1cccc(Cc2cccc(Cl)c2)c1

{"conformer": "1", "shape": "C1-O2-C3-O4 0°; O2-C3-C5-C6 -4°; C8-C9-C10-C11 -70°; C9-C10-C11-C12 -66°", "relative_energy_kj_per_mol": 0.00}
{"conformer": "2", "shape": "C1-O2-C3-O4 0°; O2-C3-C5-C6 1°; C8-C9-C10-C11 -58°; C9-C10-C11-C12 116°", "relative_energy_kj_per_mol": 0.18}

C(=C/c1cccnc1)/c1ccccc1

{"conformer": "1", "shape": "C1-C2-C3-C4 36°; C2-C1-C9-C10 44°", "relative_energy_kj_per_mol": 0.00}
{"conformer": "2", "shape": "C1-C2-C3-C4 -139°; C2-C1-C9-C10 39°", "relative_energy_kj_per_mol": 1.39}